A distorted molecule: calculated positions (Å), displacements from the relaxed shape (Å), forces (eV/Å, ±0.009) and work on the way back, half of force times distance (eV); atoms in the order of the SMILES, hydrogens last

C#C[C@@H](O)Cl

| atom | x (Å) | y (Å) | z (Å) | dx (Å) | dy (Å) | dz (Å) | Fx (eV/Å) | Fy (eV/Å) | Fz (eV/Å) | work (eV) |
| --- | --- | --- | --- | --- | --- | --- | --- | --- | --- | --- |
| C1 | 1.000 | 1.491 | 0.733 | -0.003 | 0.086 | -0.060 | -0.247 | -0.639 | 0.258 | 0.035 |
| C2 | 0.446 | 0.478 | 0.364 | -0.028 | 0.072 | -0.016 | 1.213 | 0.462 | 0.219 | 0.002 |
| C3 | -0.149 | -0.755 | -0.070 | 0.062 | 0.028 | 0.047 | -1.874 | -0.846 | -1.554 | 0.106 |
| O4 | -1.537 | -0.572 | -0.287 | 0.027 | 0.019 | 0.030 | 1.071 | -3.052 | 1.985 | -0.015 |
| Cl5 | 0.544 | -1.437 | -1.668 | -0.066 | -0.122 | -0.027 | 0.176 | 0.645 | 0.560 | 0.053 |
| H6 | 1.497 | 2.282 | 1.250 | 0.021 | -0.001 | 0.092 | -0.136 | 0.048 | -0.331 | 0.017 |
| H7 | -0.026 | -1.658 | 0.544 | 0.078 | -0.039 | -0.022 | -0.066 | 0.907 | 0.227 | 0.023 |
| H8 | -1.718 | 0.207 | -0.729 | -0.034 | -0.010 | 0.093 | -0.138 | 2.476 | -1.364 | 0.073 |

Sum of the work: 0.294 eV. Energy above the relaxed shape: 0.300 eV